Enthalpies of homolysis of FC(F)(F)CCc1cccc(S)c1, calculated (gas phase, 298.15 K, ±0.02 eV):

bond: radicals formed; enthalpy of homolysis (eV)
C-F: fluorine atom ([F]) + F[C](F)CCc1cccc(S)c1; 5.533
C-H: FC(F)(F)CCc1[c]ccc(S)c1 + hydrogen atom ([H]); 4.918
C-H: FC(F)(F)CCc1cc[c]c(S)c1 + hydrogen atom ([H]); 4.909
C-H: FC(F)(F)CCc1[c]c(S)ccc1 + hydrogen atom ([H]); 4.895
C-H: FC(F)(F)CCc1c[c]cc(S)c1 + hydrogen atom ([H]); 4.886
C-C: [CH2]CC(F)(F)F + Sc1c[c]ccc1; 4.486
C-H: FC(F)(F)[CH]Cc1cccc(S)c1 + hydrogen atom ([H]); 4.443
C-C: F[C](F)F + [CH2]Cc1cccc(S)c1; 4.416
C-H: FC(F)(F)C[CH]c1cccc(S)c1 + hydrogen atom ([H]); 3.867
C-S: FC(F)(F)CCc1c[c]ccc1 + sulfanyl radical ([SH]); 3.804
C-C: [CH2]C(F)(F)F + [CH2]c1cccc(S)c1; 3.510
S-H: FC(F)(F)CCc1cccc([S])c1 + hydrogen atom ([H]); 3.501